Calculated bond strengths of C=CC(C)CO (isolated molecules, 298.15 K, from a machine-learned potential, ±1.8 kJ/mol)

bond: radicals formed, bond dissociation enthalpy (kJ/mol)
C-H: [CH]=CC(C)CO + [H] (hydrogen atom), 466.0
C-H: C=[C]C(C)CO + [H] (hydrogen atom), 451.8
O-H: C=CC(C)C[O] + [H] (hydrogen atom), 443.4
C-H: [CH2]C(C=C)CO + [H] (hydrogen atom), 427.2
C-C: [CH]=C (vinyl radical) + C[CH]CO, 420.7
C-O: [CH2]C(C)C=C + [OH] (hydroxyl radical), 401.0
C-H: C=CC(C)[CH]O + [H] (hydrogen atom), 396.9
C-H: C=C[C](C)CO + [H] (hydrogen atom), 354.1
C-C: C=C[CH]CO + [CH3] (methyl radical), 323.1
C-C: C=C[CH]C + [CH2]O, 301.6